# Binding of pairs of molecules (calculated, isolated molecules, best geometry found, against the relaxed molecules far apart, ±0.4 kJ/mol)

pair                                  energy gained on contact (kJ/mol)
C[P@@H]C1CCC1 with C#C (acetylene)    14
CSC(=O)CN with S (hydrogen sulfide)   16
FCCOCBr with CN (methylamine)         17
SC1CCCC1 with COC=O (methyl formate)  17
O=CC(=O)Br with CBr (bromomethane)    22
C=CCC(C)=O with Cc1ccccc1 (toluene)   24

21
C[P@@H]C1CCC1 and C#C, energy gained on contact 14 kJ/mol
C 1.7431 0.6581 -2.1542
P 1.6135 -0.3470 -0.6173
C -0.1491 -0.0754 -0.1978
C -1.2849 -0.3681 -1.2105
C -2.1219 -0.9211 -0.0362
C -0.8168 -1.0817 0.7739
H 2.6815 0.4352 -2.6588
H 0.9169 0.4746 -2.8392
H 1.7512 1.7132 -1.8836
H 1.4378 -1.6093 -1.2323
H -0.2471 0.9371 0.2016
H -1.6886 0.4690 -1.7757
H -0.9933 -1.1600 -1.9018
H -2.7177 -1.8127 -0.2163
H -2.7573 -0.1478 0.3921
H -0.3971 -2.0814 0.6537
H -0.8283 -0.8225 1.8294
C 1.3112 1.1501 2.8183
C 0.6215 1.7211 3.6229
H 1.9079 0.6449 2.0947
H 0.0176 2.2236 4.3370

16
CSC(=O)CN and S, energy gained on contact 16 kJ/mol
C -1.1623 1.0251 -2.4450
S 0.1091 -0.2276 -2.2246
C 0.4242 0.0104 -0.5006
O -0.1494 0.8485 0.1558
C 1.4776 -0.9374 0.0636
N 1.8078 -0.7531 1.4545
H -1.4315 1.0119 -3.4973
H -0.7731 1.9998 -2.1692
H -2.0279 0.7887 -1.8345
H 2.3740 -0.8312 -0.5498
H 1.1169 -1.9548 -0.0973
H 0.9873 -0.8792 2.0336
H 2.1257 0.1928 1.6161
S -1.4662 -0.0529 3.2598
H -1.0789 0.5785 2.1429
H -2.3333 -0.8196 2.5922

19
FCCOCBr and CN, energy gained on contact 17 kJ/mol
F -1.0470 0.3207 2.5437
C -1.6562 -0.7341 1.8892
C -1.9417 -0.3639 0.4642
O -0.7098 -0.2849 -0.2322
C -0.8368 -0.0008 -1.5668
Br -1.4098 1.8700 -1.8895
H -2.5874 -0.9607 2.4076
H -0.9860 -1.5909 1.9398
H -2.4569 0.5979 0.4196
H -2.5805 -1.1303 0.0111
H 0.1430 -0.0647 -2.0209
H -1.5997 -0.6002 -2.0606
C 2.7200 -0.0388 0.0133
N 2.1204 0.8974 -0.9371
H 3.4726 -0.6352 -0.4984
H 3.1898 0.4328 0.8805
H 1.9468 -0.7136 0.3732
H 2.8141 1.5563 -1.2632
H 1.4052 1.4431 -0.4734